## Computed reaction enthalpies from bond strengths (isolated molecules, 298.15 K, bond dissociation enthalpies in kJ/mol, ±2 kJ/mol)

COCC(CO)(OC)OC + methane (C) → COC(C)(CO)OC + dimethyl ether (COC); broken C-C in COCC(CO)(OC)OC 345.6, C-H in methane (C) 438.0; formed C-C in COC(C)(CO)OC 371.0, C-H in dimethyl ether (COC) 402.0; ΔH 783.6 - 773.0 = 10.6 kJ/mol